Geometry, computed (isolated molecules, Å, at the energy minimum)

32
C12H15FN2OS
N 0.102 1.108 -0.868
H -1.442 -1.393 3.720
H 0.940 1.601 -0.593
H 3.603 -0.536 1.309
H -0.296 -2.997 2.398
H -2.131 0.211 -1.988
C -0.479 0.333 0.072
F 2.541 -2.652 0.866
C 0.267 0.177 1.410
C 0.756 -1.261 1.643
C -0.743 0.316 2.556
H -0.984 -2.326 0.914
C -1.814 1.227 -3.861
H -1.479 1.095 2.371
C -1.391 -1.096 2.673
O -1.553 -0.237 -0.106
H -0.684 2.539 -5.191
H 3.116 0.022 -0.300
C 2.754 -0.282 0.679
C -0.411 1.362 -2.142
H 1.390 -1.616 -0.396
H -2.690 0.904 -4.392
C 0.118 2.143 -3.142
C -0.784 2.052 -4.237
S 1.834 1.104 1.473
H 1.034 2.706 -3.091
H -0.195 0.569 3.464
N -1.575 0.809 -2.577
C -0.505 -2.077 1.857
H -2.402 -1.085 2.278
C 1.815 -1.500 0.602
H 1.286 -1.219 2.601
SMILES: O=C(Nc1ccc[nH]1)[C@@]12CCC[C@H]1[C@H](F)CS2

23
C7H13NO2
H -2.504 -0.452 0.920
H -0.010 1.422 -1.145
H -1.203 -1.402 -0.992
H -0.032 0.520 3.128
H -3.346 -0.202 -1.440
H 0.278 0.157 -2.347
H -1.584 1.114 0.754
O 0.985 1.179 1.514
C 0.663 0.120 2.395
C 1.906 0.776 0.522
C -1.986 0.236 0.270
H 2.770 0.274 0.965
C 1.282 -0.128 -0.504
O 1.221 -2.027 -1.651
H 1.559 -0.245 2.904
H 0.191 -0.712 1.869
H -2.434 1.366 -1.589
H 1.757 -2.823 -1.661
H 2.238 1.694 0.036
N 1.845 -1.267 -0.644
C 0.092 0.345 -1.289
C -2.491 0.385 -1.140
C -1.197 -0.328 -0.876
SMILES: COC/C(CC1CC1)=N/O